One bond to hydrogen stretched or pressed, calculated positions (Å) and forces (eV/Å, ±0.009). Atoms in the order of the SMILES, hydrogens last

molecule                    bond     relaxed length (Å)  length (Å)  force on H, away from its neighbour (eV/Å)  energy above the relaxed shape (eV)
CC#C/C=C\[C@H](O)[S@](C)=O  C9–H19   1.089               1.003       3.727                                       0.148
CC(C)(C)[C@H](Br)c1ccccc1   C12–H27  1.083               0.952       6.675                                       0.383

CC#C/C=C\[C@H](O)[S@](C)=O

atom x y z Fx Fy Fz
C1 -1.047 -2.843 -1.584 0.011 -0.014 0.001
C2 -0.291 -1.596 -1.581 0.017 0.044 0.010
C3 0.324 -0.555 -1.574 -0.020 -0.044 0.000
C4 1.077 0.655 -1.577 0.005 0.031 0.028
C5 0.874 1.676 -0.729 0.000 -0.012 -0.014
C6 -0.146 1.686 0.345 0.003 -0.024 -0.006
O7 -0.700 2.957 0.480 -0.006 0.023 -0.004
S8 0.642 1.340 1.995 -0.044 0.041 0.049
C9 0.533 -0.445 1.904 -1.860 1.084 2.796
O10 -0.412 1.801 2.945 0.011 0.018 0.000
H11 -1.981 -2.721 -2.130 -0.009 -0.003 -0.004
H12 -0.475 -3.637 -2.060 -0.007 0.003 0.001
H13 -1.285 -3.153 -0.568 -0.001 0.001 -0.003
H14 1.862 0.738 -2.316 0.002 -0.006 -0.005
H15 1.490 2.563 -0.799 0.000 0.000 0.001
H16 -0.905 0.909 0.205 0.004 0.003 0.002
H17 -1.099 2.984 1.365 0.004 -0.013 0.002
H18 0.957 -0.841 2.823 -0.044 0.027 0.037
H19 1.055 -0.765 1.110 1.942 -1.190 -2.950
H20 -0.516 -0.721 1.817 -0.008 0.029 0.057

CC(C)(C)[C@H](Br)c1ccccc1

atom x y z Fx Fy Fz
C1 2.754 -1.191 0.067 -0.002 0.001 0.011
C2 1.485 -0.369 0.288 0.001 0.008 -0.020
C3 1.844 1.110 0.388 0.004 0.001 0.038
C4 0.840 -0.817 1.604 0.008 -0.011 0.009
C5 0.474 -0.670 -0.840 -0.005 -0.014 -0.005
Br6 1.209 -0.217 -2.614 -0.005 -0.013 0.010
C7 -0.886 -0.046 -0.692 -0.054 0.173 -0.019
C8 -1.128 1.304 -0.951 0.034 0.004 -0.015
C9 -2.390 1.845 -0.747 0.000 -0.005 0.003
C10 -3.433 1.045 -0.288 -0.036 0.001 0.010
C11 -3.206 -0.303 -0.042 0.061 0.141 -0.046
C12 -1.940 -0.842 -0.246 -1.032 6.231 -1.121
H13 2.518 -2.252 -0.030 0.000 -0.004 -0.002
H14 3.422 -1.070 0.920 -0.004 0.001 -0.008
H15 3.281 -0.876 -0.831 0.002 0.002 0.002
H16 2.269 1.478 -0.544 0.005 0.003 -0.015
H17 2.587 1.244 1.176 -0.008 -0.002 -0.010
H18 0.976 1.716 0.643 -0.001 -0.004 -0.004
H19 -0.052 -0.236 1.832 -0.014 0.012 0.000
H20 0.562 -1.872 1.570 0.001 -0.005 -0.005
H21 1.552 -0.684 2.418 0.006 -0.002 -0.001
H22 0.357 -1.751 -0.900 0.008 -0.008 0.003
H23 -0.333 1.925 -1.339 -0.005 0.004 0.002
H24 -2.563 2.892 -0.954 0.002 -0.012 -0.001
H25 -4.415 1.468 -0.136 -0.005 0.009 0.000
H26 -4.011 -0.936 0.301 -0.015 -0.026 0.011
H27 -1.790 -1.767 -0.079 1.057 -6.486 1.169